Calculated deprotonation enthalpies (gas phase, 298.15 K, from a machine-learned potential, ±0.5 kcal/mol)

O=C(O)c1nc(Cc2ccccc2)c[nH]1

ion formed: atom | deprotonation enthalpy (kcal/mol)
- O=C(O)c1nc(Cc2ccccc2)c[n-]1: N | 333.3
- O=C([O-])c1nc(Cc2ccccc2)c[nH]1: O | 337.0

O=C(O)c1nc(F)c[nH]1

- O=C(O)c1nc(F)c[n-]1: N | 328.3
- O=C([O-])c1nc(F)c[nH]1: O | 332.9

O=C(O)c1nc([N+](=O)[O-])c[nH]1

- O=C(O)c1nc([N+](=O)[O-])c[n-]1: N | 315.1
- O=C([O-])c1nc([N+](=O)[O-])c[nH]1: O | 324.4

O=C(O)c1ncc[nH]1

- O=C(O)c1ncc[n-]1: N | 334.3
- O=C([O-])c1ncc[nH]1: O | 338.1